Effects of one substituent, computed (isolated molecules, 298.15 K, ±0.5 kcal/mol)

**Bond dissociation enthalpy**

substituent: molecule | product | bond dissociation enthalpy (kcal/mol)
- isopropyl: C#CCCC(C#N)C(C)C | C#CCC[C](C#N)C(C)C + [H] | 91.5
- 4-cyanophenyl: C#CCCC(C#N)c1ccc(C#N)cc1 | C#CCC[C](C#N)c1ccc(C#N)cc1 + [H] | 82.2
- 4-aminophenyl: C#CCCC(C#N)c1ccc(N)cc1 | C#CCC[C](C#N)c1ccc(N)cc1 + [H] | 80.8
- hydroxy: C#CCCC(O)C#N | C#CCC[C](O)C#N + [H] | 86.7
- H: C#CCCCC#N | C#CCC[CH]C#N + [H] | 93.7
- methylthio: C#CCCC(C#N)SC | C#CCC[C](C#N)SC + [H] | 83.8

**Deprotonation enthalpy**

substituent: molecule | product | deprotonation enthalpy (kcal/mol)
- methyl: CN(C(=O)O)c1cccs1 | CN(C(=O)[O-])c1cccs1 | 331.8
- oxiranyl: O=C(O)N(c1cccs1)C1CO1 | O=C([O-])N(c1cccs1)C1CO1 | 327.6
- H: O=C(O)Nc1cccs1 | O=C([O-])Nc1cccs1 | 333.6
- methylsulfinyl: CS(=O)N(C(=O)O)c1cccs1 | CS(=O)N(C(=O)[O-])c1cccs1 | 324.0
- 4-fluorophenyl: O=C(O)N(c1ccc(F)cc1)c1cccs1 | O=C([O-])N(c1ccc(F)cc1)c1cccs1 | 328.1
- hydroxy: O=C(O)N(O)c1cccs1 | O=C([O-])N(O)c1cccs1 | 320.6
- allyl: C=CCN(C(=O)O)c1cccs1 | C=CCN(C(=O)[O-])c1cccs1 | 330.8